## Computed bond dissociation enthalpies (gas phase, 298.15 K, ±2 kJ/mol)

### C=C(C)c1ccc(Cl)cc1

bond	radicals formed	bond dissociation enthalpy (kJ/mol)
C-H	C=C(C)c1c[c]c(Cl)cc1 + hydrogen atom, [H]	478.4
C-C	C=[C]C + Clc1cc[c]cc1	474.1
C-H	C=C(C)c1[c]cc(Cl)cc1 + hydrogen atom, [H]	468.8
C-H	[CH]=C(C)c1ccc(Cl)cc1 + hydrogen atom, [H]	466.7
C-Cl	C=C(C)c1cc[c]cc1 + chlorine atom, [Cl]	407.2
C-C	C=[C]c1ccc(Cl)cc1 + methyl radical, [CH3]	390.8
C-H	[CH2]C(=C)c1ccc(Cl)cc1 + hydrogen atom, [H]	369.3

### C=C(C)c1ccc(F)cc1

bond	radicals formed	bond dissociation enthalpy (kJ/mol)
C-F	C=C(C)c1cc[c]cc1 + fluorine atom, [F]	530.3
C-H	C=C(C)c1c[c]c(F)cc1 + hydrogen atom, [H]	481.0
C-C	C=[C]C + Fc1cc[c]cc1	474.2
C-H	C=C(C)c1[c]cc(F)cc1 + hydrogen atom, [H]	468.5
C-H	[CH]=C(C)c1ccc(F)cc1 + hydrogen atom, [H]	466.6
C-C	C=[C]c1ccc(F)cc1 + methyl radical, [CH3]	393.3
C-H	[CH2]C(=C)c1ccc(F)cc1 + hydrogen atom, [H]	369.1

### C=CC=C(C)CF

bond	radicals formed	bond dissociation enthalpy (kJ/mol)
C-C	vinyl radical, [CH]=C + [CH]=C(C)CF	486.6
C-H	[CH]=CC=C(C)CF + hydrogen atom, [H]	468.0
C-H	C=C[C]=C(C)CF + hydrogen atom, [H]	427.5
C-C	C=CC=[C]CF + methyl radical, [CH3]	425.4
C-C	C=CC=[C]C + [CH2]F	418.5
C-H	C=[C]C=C(C)CF + hydrogen atom, [H]	417.6
C-F	[CH2]C(C)=CC=C + fluorine atom, [F]	386.4
C-H	[CH2]C(=CC=C)CF + hydrogen atom, [H]	348.4
C-H	C=CC=C(C)[CH]F + hydrogen atom, [H]	334.0